Mushroom cut from silicon carbide, C17H40Si17, heated, 1.5 ps at each temperature, calculated

{"temperature (K)": "300", "bonds left from before heating": "100%", "pieces": "1", "outcome": "holds its shape"}
{"temperature (K)": "700", "bonds left from before heating": "100%", "pieces": "1", "outcome": "holds its shape"}
{"temperature (K)": "1100", "bonds left from before heating": "100%", "pieces": "1", "outcome": "holds its shape"}
{"temperature (K)": "1600", "bonds left from before heating": "100%", "pieces": "1", "outcome": "holds its shape"}
{"temperature (K)": "2200", "bonds left from before heating": "100%", "pieces": "1", "outcome": "holds its shape"}